Reaction thermochemistry, calculated (gas phase, 298.15 K, ±0.8 kcal/mol):

{"reaction": "CC(=O)c1cc(C=O)cc(N)n1 + O -> CC(=O)c1cc(C(O)O)cc(N)n1", "heat_of_reaction_kcal_per_mol": -5.0, "delta_g_kcal_per_mol": 6.4}
{"reaction": "CC(=O)c1cc(C=O)cc(N)n1 + ClCl -> CC(=O)c1cc(C=O)c(Cl)c(N)n1 + Cl", "heat_of_reaction_kcal_per_mol": -26.7, "delta_g_kcal_per_mol": -26.2}
{"reaction": "CC(=O)c1cc(C=O)cc(N)n1 + CN -> CN=Cc1cc(N)nc(C(C)=O)c1 + O", "heat_of_reaction_kcal_per_mol": -6.7, "delta_g_kcal_per_mol": -5.4}
{"reaction": "CC(=O)c1cc(C=O)cc(N)n1 + C#N -> CC(O)(C#N)c1cc(C=O)cc(N)n1", "heat_of_reaction_kcal_per_mol": -9.7, "delta_g_kcal_per_mol": 2.0}
{"reaction": "CC(=O)c1cc(C=O)cc(N)n1 + O[N+](=O)[O-] -> CC(=O)c1nc(N)cc(C=O)c1[N+](=O)[O-] + O", "heat_of_reaction_kcal_per_mol": -19.0, "delta_g_kcal_per_mol": -17.6}
{"reaction": "CC(=O)c1cc(C=O)cc(N)n1 + NO -> CC(=NO)c1cc(C=O)cc(N)n1 + O", "heat_of_reaction_kcal_per_mol": -11.1, "delta_g_kcal_per_mol": -9.7}
{"reaction": "CC(=O)c1cc(C=O)cc(N)n1 + CN -> CN=C(C)c1cc(C=O)cc(N)n1 + O", "heat_of_reaction_kcal_per_mol": -1.4, "delta_g_kcal_per_mol": -0.4}
{"reaction": "CC(=O)c1cc(C=O)cc(N)n1 + ClCl -> Nc1cc(C=O)cc(C(=O)CCl)n1 + Cl", "heat_of_reaction_kcal_per_mol": -24.2, "delta_g_kcal_per_mol": -23.5}
{"reaction": "CC(=O)c1cc(CO)nc(-c2ccccc2)c1 + O -> CC(O)(O)c1cc(CO)nc(-c2ccccc2)c1", "heat_of_reaction_kcal_per_mol": -4.7, "delta_g_kcal_per_mol": 7.2}
{"reaction": "CC(=O)c1cc(CO)nc(-c2ccccc2)c1 -> CC(=O)c1cc(C=O)nc(-c2ccccc2)c1 + [H][H]", "heat_of_reaction_kcal_per_mol": 17.3, "delta_g_kcal_per_mol": 8.8}
{"reaction": "CC(=O)c1cc(CO)nc(-c2ccccc2)c1 + ClCl -> CC(=O)c1cc(CO)nc(-c2ccccc2)c1Cl + Cl", "heat_of_reaction_kcal_per_mol": -21.6, "delta_g_kcal_per_mol": -21.0}
{"reaction": "CC(=O)c1cc(CO)nc(-c2ccccc2)c1 + ClCl -> O=C(CCl)c1cc(CO)nc(-c2ccccc2)c1 + Cl", "heat_of_reaction_kcal_per_mol": -23.7, "delta_g_kcal_per_mol": -22.9}
{"reaction": "CC(=O)c1cc(CO)nc(-c2ccccc2)c1 + C#N -> CC(O)(C#N)c1cc(CO)nc(-c2ccccc2)c1", "heat_of_reaction_kcal_per_mol": -8.1, "delta_g_kcal_per_mol": 3.4}
{"reaction": "CC(=O)c1cc(CO)nc(-c2ccccc2)c1 + CN -> CN=C(C)c1cc(CO)nc(-c2ccccc2)c1 + O", "heat_of_reaction_kcal_per_mol": -1.2, "delta_g_kcal_per_mol": -0.4}
{"reaction": "CC(=O)c1cc(CO)nc(-c2ccccc2)c1 + NO -> CC(=NO)c1cc(CO)nc(-c2ccccc2)c1 + O", "heat_of_reaction_kcal_per_mol": -11.4, "delta_g_kcal_per_mol": -10.2}
{"reaction": "CC(=O)c1cc(CO)nc(-c2ccccc2)c1 + O[N+](=O)[O-] -> CC(=O)c1cc(CO)nc(-c2ccccc2[N+](=O)[O-])c1 + O", "heat_of_reaction_kcal_per_mol": -25.6, "delta_g_kcal_per_mol": -23.9}
{"reaction": "CC(=O)c1cc(F)nc(C(C)C)c1 + ClCl -> CC(=O)c1cc(F)nc(C(C)CCl)c1 + Cl", "heat_of_reaction_kcal_per_mol": -28.9, "delta_g_kcal_per_mol": -28.1}
{"reaction": "CC(=O)c1cc(F)nc(C(C)C)c1 + O[N+](=O)[O-] -> CC(=O)c1cc(F)nc(C(C)C)c1[N+](=O)[O-] + O", "heat_of_reaction_kcal_per_mol": -21.1, "delta_g_kcal_per_mol": -19.6}
{"reaction": "CC(=O)c1cc(F)nc(C(C)C)c1 + ClCl -> CC(C)c1cc(C(=O)CCl)cc(F)n1 + Cl", "heat_of_reaction_kcal_per_mol": -23.5, "delta_g_kcal_per_mol": -22.7}
{"reaction": "CC(=O)c1cc(F)nc(C(C)C)c1 + C#N -> CC(C)c1cc(C(C)(O)C#N)cc(F)n1", "heat_of_reaction_kcal_per_mol": -8.7, "delta_g_kcal_per_mol": 2.8}
{"reaction": "CC(=O)c1cc(F)nc(C(C)C)c1 + O[N+](=O)[O-] -> CC(=O)c1cc(C(C)C)nc(F)c1[N+](=O)[O-] + O", "heat_of_reaction_kcal_per_mol": -18.4, "delta_g_kcal_per_mol": -17.2}
{"reaction": "CC(=O)c1cc(F)nc(C(C)C)c1 + CO -> COC(C)(O)c1cc(F)nc(C(C)C)c1", "heat_of_reaction_kcal_per_mol": -9.1, "delta_g_kcal_per_mol": 4.2}
{"reaction": "CC(=O)c1cc(F)nc(C(C)C)c1 + C -> CC=O + Cc1cc(F)nc(C(C)C)c1", "heat_of_reaction_kcal_per_mol": 7.6, "delta_g_kcal_per_mol": 4.7}
{"reaction": "CC(=O)c1cc(F)nc(C(C)C)c1 + O -> CC(C)c1cc(C(C)(O)O)cc(F)n1", "heat_of_reaction_kcal_per_mol": -4.8, "delta_g_kcal_per_mol": 7.1}
{"reaction": "CC(C)(C)c1cc(Br)cc(S)n1 + Cl -> CC(C)(C)c1cc(Cl)cc(S)n1 + Br", "heat_of_reaction_kcal_per_mol": 1.0, "delta_g_kcal_per_mol": 1.0}
{"reaction": "CC(C)(C)c1cc(Br)cc(S)n1 + O[N+](=O)[O-] -> CC(C)(C)c1nc(S)cc(Br)c1[N+](=O)[O-] + O", "heat_of_reaction_kcal_per_mol": -18.3, "delta_g_kcal_per_mol": -16.6}
{"reaction": "CC(C)(C)c1cc(Br)cc(S)n1 + O[N+](=O)[O-] -> CC(C)(C)c1cc(Br)c([N+](=O)[O-])c(S)n1 + O", "heat_of_reaction_kcal_per_mol": -19.9, "delta_g_kcal_per_mol": -18.7}
{"reaction": "CC(C)(C)c1cc(Br)cc(S)n1 + ClCl -> CC(C)(CCl)c1cc(Br)cc(S)n1 + Cl", "heat_of_reaction_kcal_per_mol": -29.0, "delta_g_kcal_per_mol": -28.1}
{"reaction": "CC(C)(C)c1cc(Br)cc(S)n1 + ClCl -> CC(C)(C)c1nc(S)cc(Br)c1Cl + Cl", "heat_of_reaction_kcal_per_mol": -21.8, "delta_g_kcal_per_mol": -21.0}
{"reaction": "CC(C)(C)c1cc(Br)cc(S)n1 + ClCl -> CC(C)(C)c1cc(Br)c(Cl)c(S)n1 + Cl", "heat_of_reaction_kcal_per_mol": -26.7, "delta_g_kcal_per_mol": -25.9}
{"reaction": "CC(C)(C)c1cc(Br)cc(S)n1 + C -> CC + CC(C)c1cc(Br)cc(S)n1", "heat_of_reaction_kcal_per_mol": 4.3, "delta_g_kcal_per_mol": 2.7}